Bond lengths and angles of C=CO[C@H](C=C)/C=C\[S@](C)=O, computed (gas phase, atoms numbered as in the SMILES, hydrogens last):

bond	length (Å)
C1=C2	1.333
C2-O3	1.359
O3-C4	1.422
C4-C5	1.500
C5=C6	1.330
C4-C7	1.509
C7=C8	1.333
C8-S9	1.773
S9-C10	1.800
S9=O11	1.483

angle	value (degrees)
C1-C2-O3	128.4
C2-O3-C4	116.6
O3-C4-C5	108.6
O3-C4-C7	108.1
C5-C4-C7	108.6
C4-C5-C6	125.0
C4-C7-C8	129.9
C7-C8-S9	127.6
C8-S9-C10	95.2
C8-S9-O11	110.0
C10-S9-O11	106.4